Geometry, calculated (gas phase, Å, at the energy minimum)

30
C13H15ClO
H -3.36 -1.47 0.28
H -0.44 -1.37 1.11
C 3.81 0.49 -0.17
C 1.38 0.38 -0.25
C 1.49 -0.87 -0.88
H -3.23 0.92 0.31
H 0.60 -1.42 -1.15
C 0.06 0.97 0.02
C -0.20 2.19 0.50
H 2.80 -2.40 -1.64
C 3.88 -0.75 -0.80
H -1.98 3.41 0.30
C 2.73 -1.44 -1.16
O -1.88 -2.66 -0.56
H -2.57 -2.60 1.39
H -1.94 2.40 1.73
C -1.39 -0.87 0.91
H 0.55 2.92 0.77
C -2.41 -1.93 0.55
C -1.67 2.43 0.67
H 2.52 2.00 0.59
H -1.23 -0.32 -1.15
Cl 5.43 -1.45 -1.14
C -1.22 0.19 -0.18
H -2.52 1.63 -1.13
H -2.52 -3.32 -0.83
C 2.57 1.04 0.10
H 4.72 1.00 0.10
C -2.30 1.28 -0.12
H -1.69 -0.39 1.84
SMILES: OCC[C@H]1CCC=C1c1ccc(Cl)cc1